Reaction enthalpies from bond strengths (computed, isolated molecules, 298.15 K, bond dissociation enthalpies in kJ/mol, machine-learned potential, ±2 kJ/mol)

CC(=O)NCC(C)C(C)C + hydrogen sulfide (S) → CC(=O)NS + CC(C)C(C)C; broken N-C in CC(=O)NCC(C)C(C)C 402, S-H in hydrogen sulfide (S) 380; formed N-S in CC(=O)NS 304, C-H in CC(C)C(C)C 424; ΔH 782 - 728 = 54 kJ/mol

CSc1ncnnc1C + water (O) → methanol (CO) + CSc1cnncn1; broken C-C in CSc1ncnnc1C 430, O-H in water (O) 496; formed C-O in methanol (CO) 384, C-H in CSc1cnncn1 453; ΔH 926 - 837 = 89 kJ/mol

CC(=O)Oc1ccc(C)o1 + hydrogen chloride (Cl) → CC(=O)Oc1ccc(Cl)o1 + methane (C); broken C-C in CC(=O)Oc1ccc(C)o1 476, Cl-H in hydrogen chloride (Cl) 431; formed C-Cl in CC(=O)Oc1ccc(Cl)o1 424, C-H in methane (C) 438; ΔH 907 - 862 = 45 kJ/mol

C=CCOC(=O)C(N)SC + hydrogen fluoride (F) → CSC(N)C(=O)OCF + ethylene (C=C); broken C-C in C=CCOC(=O)C(N)SC 417, F-H in hydrogen fluoride (F) 570; formed C-F in CSC(N)C(=O)OCF 481, C-H in ethylene (C=C) 462; ΔH 987 - 943 = 44 kJ/mol